**Conformers, calculated (gas phase, atoms numbered as in the SMILES, hydrogens last, machine-learned potential, ±0.004 eV)**

**COC(=O)c1ccc(C(F)(F)F)o1**

conformer	shape	energy above the lowest (eV)
1	C1-O2-C3-O4 0°; O2-C3-C5-C6 -180°; C7-C8-C9-F10 119°	0.000
2	C1-O2-C3-O4 0°; O2-C3-C5-C6 -1°; C7-C8-C9-F10 1°	0.014

**COC(=O)c1ccc(C)o1**

conformer	shape	energy above the lowest (eV)
1	C1-O2-C3-O4 0°; O2-C3-C5-C6 180°	0.000
2	C1-O2-C3-O4 0°; O2-C3-C5-C6 0°	0.002

**COC(=O)c1ccc(CCO)o1**

conformer	shape	energy above the lowest (eV)
1	C1-O2-C3-O4 1°; O2-C3-C5-C6 -178°; C7-C8-C9-C10 122°; C8-C9-C10-O11 72°; C9-C10-O11-H22 -56°	0.000
2	C1-O2-C3-O4 0°; O2-C3-C5-C6 2°; C7-C8-C9-C10 124°; C8-C9-C10-O11 73°; C9-C10-O11-H22 -57°	0.001
3	C1-O2-C3-O4 0°; O2-C3-C5-C6 -179°; C7-C8-C9-C10 102°; C8-C9-C10-O11 -64°; C9-C10-O11-H22 59°	0.008
4	C1-O2-C3-O4 0°; O2-C3-C5-C6 1°; C7-C8-C9-C10 103°; C8-C9-C10-O11 -64°; C9-C10-O11-H22 61°	0.009
5	C1-O2-C3-O4 0°; O2-C3-C5-C6 1°; C7-C8-C9-C10 115°; C8-C9-C10-O11 -178°; C9-C10-O11-H22 -176°	0.051

**COC(=O)c1ccc(CO)o1**

conformer	shape	energy above the lowest (eV)
1	C1-O2-C3-O4 0°; O2-C3-C5-C6 -1°; C7-C8-C9-O10 -115°; C8-C9-O10-H19 -59°	0.000
2	C1-O2-C3-O4 0°; O2-C3-C5-C6 -179°; C7-C8-C9-O10 113°; C8-C9-O10-H19 60°	0.003
3	C1-O2-C3-O4 0°; O2-C3-C5-C6 0°; C7-C8-C9-O10 -15°; C8-C9-O10-H19 -64°	0.032
4	C1-O2-C3-O4 0°; O2-C3-C5-C6 0°; C7-C8-C9-O10 1°; C8-C9-O10-H19 -180°	0.056